## Computed electron affinities of radicals (isolated molecules, 298.15 K, ±2 kJ/mol)

| radical | anion | electron affinity (kJ/mol) |
| --- | --- | --- |
| CC(C)(C)[CH]C(=O)CC(C)(C)C | CC(C)(C)[CH-]C(=O)CC(C)(C)C | 188.9 |
| CC(C)(C)CC(=O)[CH]Cc1ccccc1 | CC(C)(C)CC(=O)[CH-]Cc1ccccc1 | 195.9 |
| CC(C)(C)[CH]C(=O)CCc1ccccc1 | CC(C)(C)[CH-]C(=O)CCc1ccccc1 | 198.0 |
| CC(C)(C)CC(=O)[CH]Cl | CC(C)(C)CC(=O)[CH-]Cl | 206.5 |
| CC(C)(C)[CH]C(=O)CCl | CC(C)(C)[CH-]C(=O)CCl | 215.6 |
| CC(C)(C)CC(=O)[CH]N[N+](=O)[O-] | CC(C)(C)CC(=O)[CH-]N[N+](=O)[O-] | 235.6 |
| CC(C)(C)[CH]C(=O)CN[N+](=O)[O-] | CC(C)(C)[CH-]C(=O)CN[N+](=O)[O-] | 260.6 |